Calculated proton affinities (isolated molecules, 298.15 K, ±0.5 kcal/mol)

COC(=O)CNC(=O)OCBr

ion formed,atom,proton affinity (kcal/mol)
COC(=O)CNC(=[OH+])OCBr,O,209.4

C=CCNC(=O)OCC(C)C

ion formed,atom,proton affinity (kcal/mol)
C=CCNC(=[OH+])OCC(C)C,O,213.2
C=CCNC(=O)[OH+]CC(C)C,O,186.5

C=C(CC(C)(CN)c1ncc(N)s1)C(C)=O

ion formed,atom,proton affinity (kcal/mol)
C=C(CC(C)(C[NH3+])c1ncc(N)s1)C(C)=O,N,247.6
C=C(CC(C)(CN)c1[nH+]cc(N)s1)C(C)=O,N,240.3
C=C(CC(C)(CN)c1ncc([NH3+])s1)C(C)=O,N,211.3

CNC(=O)OC

ion formed,atom,proton affinity (kcal/mol)
CNC(=[OH+])OC,O,206.5
CNC(=O)[OH+]C,O,180.0

N#Cc1cc(F)cc(C2CC2)n1

ion formed,atom,proton affinity (kcal/mol)
N#Cc1cc(F)cc(C2CC2)[nH+]1,N,211.2
[NH+]#Cc1cc(F)cc(C2CC2)n1,N,189.6

O=C(O)CO[N+](=O)[O-]

ion formed,atom,proton affinity (kcal/mol)
O=[N+]([O-])OCC(O)=[OH+],O,181.2
O=C([OH2+])CO[N+](=O)[O-],O,159.6

CCC(F)(F)c1nncn1C(=O)N(C(C)=O)c1cccc(C)c1

ion formed,atom,proton affinity (kcal/mol)
CCC(F)(F)c1n[nH+]cn1C(=O)N(C(C)=O)c1cccc(C)c1,N,224.9
CCC(F)(F)c1[nH+]ncn1C(=O)N(C(C)=O)c1cccc(C)c1,N,223.7
CCC(F)(F)c1nncn1C(=O)N(C(C)=[OH+])c1cccc(C)c1,O,208.4
CCC(F)(F)c1nncn1C(=[OH+])N(C(C)=O)c1cccc(C)c1,O,206.4

CC(C)c1c(C#N)cccc1N(C)C

ion formed,atom,proton affinity (kcal/mol)
CC(C)c1c(C#N)cccc1[NH+](C)C,N,222.6
CC(C)c1c(C#[NH+])cccc1N(C)C,N,199.7

CC(=O)NC(C)C#N

ion formed,atom,proton affinity (kcal/mol)
CC(=[OH+])NC(C)C#N,O,203.9

CC(=O)NC(C)CCC(=O)O

ion formed,atom,proton affinity (kcal/mol)
CC(=[OH+])NC(C)CCC(=O)O,O,226.5